Conformers (computed, gas phase, atoms numbered as in the SMILES, hydrogens last, ±0.4 kJ/mol)

CC(=O)[C@@H]1C[C@@H]1C(=O)[C@@H]1CCC[C@H](OC(F)(F)F)N1

{"conformer": "1", "shape": "C1-C2-C4-C5 -52°; C5-C6-C7-O8 -1°; C6-C7-C9-C10 158°; C12-C13-O14-C15 139°; C13-O14-C15-F16 56°; C7 on C9 equatorial; O14 on C13 equatorial", "energy_above_the_lowest_kj_per_mol": 0.00}
{"conformer": "2", "shape": "C1-C2-C4-C5 167°; C5-C6-C7-O8 -81°; C6-C7-C9-C10 -23°; C12-C13-O14-C15 142°; C13-O14-C15-F16 171°; C7 on C9 axial; O14 on C13 axial", "energy_above_the_lowest_kj_per_mol": 2.32}
{"conformer": "3", "shape": "C1-C2-C4-C5 -125°; C5-C6-C7-O8 34°; C6-C7-C9-C10 0°; C12-C13-O14-C15 67°; C13-O14-C15-F16 38°; C7 on C9 axial; O14 on C13 axial", "energy_above_the_lowest_kj_per_mol": 4.42}
{"conformer": "4", "shape": "C1-C2-C4-C5 -34°; C5-C6-C7-O8 -26°; C6-C7-C9-C10 -7°; C12-C13-O14-C15 68°; C13-O14-C15-F16 161°; C7 on C9 axial; O14 on C13 axial", "energy_above_the_lowest_kj_per_mol": 4.59}

CC(=O)[C@@H]1C[C@@H]1C(=O)[C@H]1CCC[C@@H](OC(F)(F)F)N1

{"conformer": "1", "shape": "C1-C2-C4-C5 -79°; C5-C6-C7-O8 8°; C6-C7-C9-C10 -91°; C12-C13-O14-C15 -143°; C13-O14-C15-F16 -54°; C7 on C9 equatorial; O14 on C13 equatorial; hydrogen bond N19-H···O3 2.30 Å", "energy_above_the_lowest_kj_per_mol": 0.00}
{"conformer": "2", "shape": "C1-C2-C4-C5 -49°; C5-C6-C7-O8 -1°; C6-C7-C9-C10 -87°; C12-C13-O14-C15 -110°; C13-O14-C15-F16 -61°; C7 on C9 equatorial; O14 on C13 equatorial", "energy_above_the_lowest_kj_per_mol": 1.69}
{"conformer": "3", "shape": "C1-C2-C4-C5 -8°; C5-C6-C7-O8 -1°; C6-C7-C9-C10 50°; C12-C13-O14-C15 -137°; C13-O14-C15-F16 -53°", "energy_above_the_lowest_kj_per_mol": 3.65}
{"conformer": "4", "shape": "C1-C2-C4-C5 -155°; C5-C6-C7-O8 -143°; C6-C7-C9-C10 53°; C12-C13-O14-C15 -141°; C13-O14-C15-F16 -54°; C7 on C9 equatorial; O14 on C13 equatorial", "energy_above_the_lowest_kj_per_mol": 5.09}
{"conformer": "5", "shape": "C1-C2-C4-C5 -9°; C5-C6-C7-O8 0°; C6-C7-C9-C10 51°; C12-C13-O14-C15 -142°; C13-O14-C15-F16 -54°; C7 on C9 equatorial; O14 on C13 equatorial", "energy_above_the_lowest_kj_per_mol": 5.73}

CC(=O)[C@@H]1C[C@@H]1C(=O)[C@H]1CCC[C@H](OC(F)(F)F)N1

{"conformer": "1", "shape": "C1-C2-C4-C5 -92°; C5-C6-C7-O8 6°; C6-C7-C9-C10 52°; C12-C13-O14-C15 149°; C13-O14-C15-F16 55°; C7 on C9 equatorial; O14 on C13 axial", "energy_above_the_lowest_kj_per_mol": 0.00}
{"conformer": "2", "shape": "C1-C2-C4-C5 -141°; C5-C6-C7-O8 -151°; C6-C7-C9-C10 108°; C12-C13-O14-C15 177°; C13-O14-C15-F16 -163°; C7 on C9 equatorial; O14 on C13 axial; hydrogen bond N19-H···O3 2.17 Å", "energy_above_the_lowest_kj_per_mol": 0.04}
{"conformer": "3", "shape": "C1-C2-C4-C5 -151°; C5-C6-C7-O8 -142°; C6-C7-C9-C10 54°; C12-C13-O14-C15 67°; C13-O14-C15-F16 160°; C7 on C9 equatorial; O14 on C13 axial", "energy_above_the_lowest_kj_per_mol": 2.47}
{"conformer": "4", "shape": "C1-C2-C4-C5 27°; C5-C6-C7-O8 8°; C6-C7-C9-C10 48°; C12-C13-O14-C15 67°; C13-O14-C15-F16 159°; C7 on C9 equatorial; O14 on C13 axial", "energy_above_the_lowest_kj_per_mol": 4.30}
{"conformer": "5", "shape": "C1-C2-C4-C5 -34°; C5-C6-C7-O8 -24°; C6-C7-C9-C10 61°; C12-C13-O14-C15 144°; C13-O14-C15-F16 -64°; C7 on C9 axial; O14 on C13 equatorial", "energy_above_the_lowest_kj_per_mol": 6.88}

CCC(=O)N(C)C[Si](C)(C)C

{"conformer": "1", "shape": "C1-C2-C3-O4 -2°; C2-C3-N5-C6 -7°; C3-N5-C7-Si8 -94°; N5-C7-Si8-C9 -179°", "energy_above_the_lowest_kj_per_mol": 0.00}
{"conformer": "2", "shape": "C1-C2-C3-O4 0°; C2-C3-N5-C6 -10°; C3-N5-C7-Si8 89°; N5-C7-Si8-C9 86°", "energy_above_the_lowest_kj_per_mol": 0.86}
{"conformer": "3", "shape": "C1-C2-C3-O4 94°; C2-C3-N5-C6 -6°; C3-N5-C7-Si8 -91°; N5-C7-Si8-C9 55°", "energy_above_the_lowest_kj_per_mol": 2.75}
{"conformer": "4", "shape": "C1-C2-C3-O4 97°; C2-C3-N5-C6 6°; C3-N5-C7-Si8 94°; N5-C7-Si8-C9 62°", "energy_above_the_lowest_kj_per_mol": 3.69}
{"conformer": "5", "shape": "C1-C2-C3-O4 -9°; C2-C3-N5-C6 175°; C3-N5-C7-Si8 -103°; N5-C7-Si8-C9 -60°", "energy_above_the_lowest_kj_per_mol": 4.40}

OCCCCc1ncon1

{"conformer": "1", "shape": "H11-O1-C2-C3 40°; O1-C2-C3-C4 64°; C2-C3-C4-C5 -65°; C3-C4-C5-C6 -56°; C4-C5-C6-N7 78°; hydrogen bond O1-H···N7 2.10 Å", "energy_above_the_lowest_kj_per_mol": 0.00}
{"conformer": "2", "shape": "H11-O1-C2-C3 76°; O1-C2-C3-C4 -58°; C2-C3-C4-C5 -69°; C3-C4-C5-C6 71°; C4-C5-C6-N7 39°; hydrogen bond O1-H···N7 2.13 Å", "energy_above_the_lowest_kj_per_mol": 0.87}
{"conformer": "3", "shape": "H11-O1-C2-C3 -79°; O1-C2-C3-C4 62°; C2-C3-C4-C5 65°; C3-C4-C5-C6 -86°; C4-C5-C6-N7 172°; hydrogen bond O1-H···N10 2.05 Å", "energy_above_the_lowest_kj_per_mol": 1.13}
{"conformer": "4", "shape": "H11-O1-C2-C3 47°; O1-C2-C3-C4 62°; C2-C3-C4-C5 -67°; C3-C4-C5-C6 -56°; C4-C5-C6-N7 -82°; hydrogen bond O1-H···N10 2.23 Å", "energy_above_the_lowest_kj_per_mol": 2.24}
{"conformer": "5", "shape": "H11-O1-C2-C3 71°; O1-C2-C3-C4 -64°; C2-C3-C4-C5 -177°; C3-C4-C5-C6 65°; C4-C5-C6-N7 58°", "energy_above_the_lowest_kj_per_mol": 7.02}

CC(=O)N[C@@H]1COC(=O)[C@@H]1CF

{"conformer": "1", "shape": "C1-C2-N4-C5 -180°; C2-N4-C5-C6 -74°; C8-C10-C11-F12 -59°", "energy_above_the_lowest_kj_per_mol": 0.00}
{"conformer": "2", "shape": "C1-C2-N4-C5 -174°; C2-N4-C5-C6 -166°; C8-C10-C11-F12 -63°", "energy_above_the_lowest_kj_per_mol": 1.40}
{"conformer": "3", "shape": "C1-C2-N4-C5 -168°; C2-N4-C5-C6 -163°; C8-C10-C11-F12 -57°", "energy_above_the_lowest_kj_per_mol": 4.18}
{"conformer": "4", "shape": "C1-C2-N4-C5 -172°; C2-N4-C5-C6 -67°; C8-C10-C11-F12 174°", "energy_above_the_lowest_kj_per_mol": 4.22}
{"conformer": "5", "shape": "C1-C2-N4-C5 -173°; C2-N4-C5-C6 -74°; C8-C10-C11-F12 -178°", "energy_above_the_lowest_kj_per_mol": 7.06}